Computed reaction energies (isolated molecules, 298.15 K, ±2 kJ/mol)

reaction: type | reaction enthalpy (kJ/mol) | ΔG (kJ/mol)
C=CC(CC#N)=NC + methane, C ⇌ C=CC(C)=NC + acetonitrile, CC#N: exchange of groups with methane | -3 | -9
C=CC(CC#N)=NC + chlorine, ClCl ⇌ C=CC(=NC)C(Cl)C#N + hydrogen chloride, Cl: chlorination of a saturated carbon | -93 | -90
C=CC(CC#N)=NC + water, O ⇌ C=CC(CC(N)=O)=NC: addition of water to the C≡N bond | -84 | -36
C=CC(CC#N)=NC + hydrogen chloride, Cl ⇌ CN=C(CC#N)C(C)Cl: addition of hydrogen chloride to the C=C bond | -61 | -17
C=CC(CC#N)=NC + bromine, BrBr ⇌ CN=C(CC#N)C(Br)CBr: addition of bromine to the C=C bond | -107 | -60
C=CC(CC#N)=NC + water, O ⇌ CN=C(CC#N)CCO: addition of water to the C=C bond | -39 | 9
C=CC(CC#N)=NC + hydrogen bromide, Br ⇌ CN=C(CC#N)CCBr: addition of hydrogen bromide to the C=C bond | -66 | -20
C=CC(CC#N)=NC + chlorine, ClCl ⇌ C=CC(CC#N)=NCCl + hydrogen chloride, Cl: chlorination of a saturated carbon | -116 | -112
Nc1cc(N)sn1 + chlorine, ClCl ⇌ Nc1nsc(N)c1Cl + hydrogen chloride, Cl: chlorination of the aromatic ring | -123 | -121
Nc1cc(N)sn1 + nitric acid, O[N+](=O)[O-] ⇌ Nc1nsc(N)c1[N+](=O)[O-] + water, O: nitration of the aromatic ring with nitric acid | -151 | -144
SC[SiH2]Br + chlorine, ClCl ⇌ SC(Cl)[SiH2]Br + hydrogen chloride, Cl: chlorination of a saturated carbon | -106 | -104
O=CCSCCO + chlorine, ClCl ⇌ O=CC(Cl)SCCO + hydrogen chloride, Cl: chlorination of a saturated carbon | -104 | -106
O=CCSCCO + methanol, CO ⇌ COC(O)CSCCO: addition of methanol to the carbonyl group | -57 | -5
O=CCSCCO + hydroxylamine, NO ⇌ OCCSCC=NO + water, O: oxime formation | -50 | -47
O=CCSCCO + water, O ⇌ OCCSCC(O)O: hydration of the carbonyl group | -33 | 12
O=CCSCCO + hydrogen, [H][H] ⇌ OCCSCCO: hydrogenation of the C=O bond | -75 | -40
O=CCSCCO + methane, C ⇌ formaldehyde, C=O + CCSCCO: exchange of groups with methane | 45 | 34
O=CCSCCO ⇌ O=CCSCC=O + hydrogen, [H][H]: loss of hydrogen from the alcohol | 82 | 41
O=CCSCCO + chlorine, ClCl ⇌ O=CCSCC(O)Cl + hydrogen chloride, Cl: chlorination of a saturated carbon | -135 | -137
CCCCC=[N+]=[N-] + methane, C ⇌ ethane, CC + CCCC=[N+]=[N-]: exchange of groups with methane | 11 | 8
CCCCC=[N+]=[N-] + chlorine, ClCl ⇌ CC(Cl)CCC=[N+]=[N-] + hydrogen chloride, Cl: chlorination of a saturated carbon | -135 | -131
CCCCC=[N+]=[N-] + chlorine, ClCl ⇌ CCCC(Cl)C=[N+]=[N-] + hydrogen chloride, Cl: chlorination of a saturated carbon | -132 | -129
CCCCC=[N+]=[N-] + water, O ⇌ CCCCCO + nitrogen, N#N: exchange of diazo nitrogen for water | -238 | -235
O=CC=CC1CC1 + hydrogen, [H][H] ⇌ OCC=CC1CC1: hydrogenation of the C=O bond | -54 | -18
O=CC=CC1CC1 + hydrogen peroxide, OO ⇌ O=C(O)C=CC1CC1 + water, O: oxidation of the C(=O)-H group with hydrogen peroxide | -364 | -357
O=CC=CC1CC1 + chlorine, ClCl ⇌ O=CC=CC1(Cl)CC1 + hydrogen chloride, Cl: chlorination of a saturated carbon | -116 | -113
O=CC=CC1CC1 + hydrogen, [H][H] ⇌ CCCC=CC=O: opening of the three-membered ring with hydrogen | -150 | -118
O=CC=CC1CC1 + water, O ⇌ O=CCC(O)C1CC1: addition of water to the C=C bond | -36 | 13
O=CC=CC1CC1 + methane, C ⇌ formaldehyde, C=O + CC=CC1CC1: exchange of groups with methane | 58 | 54
O=CC=CC1CC1 + bromine, BrBr ⇌ O=CC(Br)C(Br)C1CC1: addition of bromine to the C=C bond | -96 | -48
O=CC=CC1CC1 + methane, C ⇌ acrolein, C=CC=O + methylcyclopropane, CC1CC1: exchange of groups with methane | 28 | 22
Cc1cscc1S + chlorine, ClCl ⇌ Sc1cscc1CCl + hydrogen chloride, Cl: chlorination of a saturated carbon | -118 | -114
Cc1cscc1S + nitric acid, O[N+](=O)[O-] ⇌ Cc1csc([N+](=O)[O-])c1S + water, O: nitration of the aromatic ring with nitric acid | -120 | -111
Cc1cscc1S + nitric acid, O[N+](=O)[O-] ⇌ Cc1c(S)csc1[N+](=O)[O-] + water, O: nitration of the aromatic ring with nitric acid | -110 | -104
Cc1cscc1S + chlorine, ClCl ⇌ Cc1c(S)csc1Cl + hydrogen chloride, Cl: chlorination of the aromatic ring | -108 | -107
Cc1cscc1S + chlorine, ClCl ⇌ Cc1csc(Cl)c1S + hydrogen chloride, Cl: chlorination of the aromatic ring | -112 | -109
CC=C(C1CC1)P(C)C + chlorine, ClCl ⇌ CC=C(P(C)C)C1(Cl)CC1 + hydrogen chloride, Cl: chlorination of a saturated carbon | -126 | -123
CC=C(C1CC1)P(C)C + hydrogen, [H][H] ⇌ CCC(C1CC1)P(C)C: hydrogenation of the C=C bond | -112 | -74
CC=C(C1CC1)P(C)C + hydrogen bromide, Br ⇌ CCC(Br)(C1CC1)P(C)C: addition of hydrogen bromide to the C=C bond | -71 | -22
CC=C(C1CC1)P(C)C + water, O ⇌ CC(O)C(C1CC1)P(C)C: addition of water to the C=C bond | -40 | 11
CC=C(C1CC1)P(C)C + bromine, BrBr ⇌ CC(Br)C(Br)(C1CC1)P(C)C: addition of bromine to the C=C bond | -118 | -64
CC=C(C1CC1)P(C)C + methane, C ⇌ C=C(C1CC1)P(C)C + ethane, CC: exchange of groups with methane | 16 | 13
CC=C(C1CC1)P(C)C + water, O ⇌ CCC(O)(C1CC1)P(C)C: addition of water to the C=C bond | -38 | 12
CC=C(C1CC1)P(C)C + hydrogen, [H][H] ⇌ CC=C(C(C)C)P(C)C: opening of the three-membered ring with hydrogen | -150 | -117
c1snc2c1CCCC2 + nitric acid, O[N+](=O)[O-] ⇌ O=[N+]([O-])c1snc2c1CCCC2 + water, O: nitration of the aromatic ring with nitric acid | -106 | -100
c1snc2c1CCCC2 + chlorine, ClCl ⇌ ClC1CCc2nscc2C1 + hydrogen chloride, Cl: chlorination of a saturated carbon | -131 | -128
c1snc2c1CCCC2 + chlorine, ClCl ⇌ ClC1CCc2csnc2C1 + hydrogen chloride, Cl: chlorination of a saturated carbon | -131 | -128
c1snc2c1CCCC2 + chlorine, ClCl ⇌ Clc1snc2c1CCCC2 + hydrogen chloride, Cl: chlorination of the aromatic ring | -112 | -110
NC(=O)N1CCC(F)C1 + chlorine, ClCl ⇌ NC(=O)N1CCC(F)C1Cl + hydrogen chloride, Cl: chlorination of a saturated carbon | -139 | -136
NC(=O)N1CCC(F)C1 + water, O ⇌ ammonia, N + O=C(O)N1CCC(F)C1: hydrolysis of the C(=O)-N bond | -4 | -4
NC(=O)N1CCC(F)C1 + chlorine, ClCl ⇌ NC(=O)N1CC(F)C(Cl)C1 + hydrogen chloride, Cl: chlorination of a saturated carbon | -119 | -115
COCC(=N)[SiH3] + methane, C ⇌ CC(=N)[SiH3] + dimethyl ether, COC: exchange of groups with methane | 21 | 14
COCC(=N)[SiH3] + methane, C ⇌ CCOC + N=C[SiH3]: exchange of groups with methane | 33 | 25
COCC(=N)[SiH3] + hydrogen, [H][H] ⇌ COCC(N)[SiH3]: hydrogenation of the C=N bond | -98 | -60
COCC(=N)[SiH3] + chlorine, ClCl ⇌ COC(Cl)C(=N)[SiH3] + hydrogen chloride, Cl: chlorination of a saturated carbon | -139 | -135
COCC(=N)[SiH3] + chlorine, ClCl ⇌ N=C([SiH3])COCCl + hydrogen chloride, Cl: chlorination of a saturated carbon | -129 | -127
CC(N)(O)CCO + chlorine, ClCl ⇌ NC(O)(CCl)CCO + hydrogen chloride, Cl: chlorination of a saturated carbon | -119 | -117
CC(N)(O)CCO ⇌ C=CC(C)(N)O + water, O: loss of water | 50 | 1
CC(N)(O)CCO + methane, C ⇌ CCC(C)(N)O + methanol, CO: exchange of groups with methane | 34 | 24
CC(N)(O)CCO + chlorine, ClCl ⇌ CC(N)(O)CC(O)Cl + hydrogen chloride, Cl: chlorination of a saturated carbon | -138 | -136
CC(N)(O)CCO + methane, C ⇌ ethane, CC + NC(O)CCO: exchange of groups with methane | 29 | 24
CC(N)(O)CCO ⇌ CC(N)=CCO + water, O: loss of water | 52 | 2
CC(N)(O)CCO ⇌ CC(N)(O)CC=O + hydrogen, [H][H]: loss of hydrogen from the alcohol | 70 | 33